# Isomers (computed, isolated molecules, 298.15 K, ±2 kJ/mol)

## C14H23N7O3

isomer,ΔH relative to the lowest isomer listed (kJ/mol)
CC(=O)NCN[C@@H]1CCO[C@@H]2C[C@@H](NC(=O)c3nn[nH]n3)CC[C@@H]12,14
CC(=O)NCN[C@@H]1CCO[C@H]2C[C@@H](NC(=O)c3nn[nH]n3)CC[C@@H]21,1
CC(=O)NCN[C@@H]1CCO[C@@H]2C[C@H](NC(=O)c3nn[nH]n3)CC[C@@H]12,0
CC(=O)NCN[C@@H]1CCO[C@@H]2C[C@@H](NC(=O)c3nn[nH]n3)CC[C@H]12,0

## C14H18O

isomer,ΔH relative to the lowest isomer listed (kJ/mol)
COC/C=C/c1cccc(C2CCC2)c1,206
c1ccc(O[C@@H]2CC[C@@H]2C2CCC2)cc1,202
CC(C)(C)/C=C/c1cccc([C@@H]2CO2)c1,167
C=C[C@@H](CO)C[C@H](C=C)c1ccccc1,161
CC(C)(C)c1cccc(/C=C/CC=O)c1,85
Cc1ccc([C@@H]2CCC=C2CCO)cc1,64
c1ccc(O[C@@H]2C[C@H]3CCC[C@@H]2C3)cc1,35
CC[C@@H]1C[C@H](c2ccccc2)CCC1=O,0